**Calculated conformers (isolated molecules, atoms numbered as in the SMILES, hydrogens last, machine-learned potential, ±0.4 kJ/mol)**

CC(C)[C@H]1CC[C@@H](Cl)C1=O:

conformer,shape,relative energy (kJ/mol)
1,C1-C2-C4-C5 -60°,0.0
2,C1-C2-C4-C5 55°,2.9
3,C1-C2-C4-C5 163°,3.1
4,C1-C2-C4-C5 -54°,5.4
5,C1-C2-C4-C5 171°,9.6

CC(C)[C@H]1CC[C@@H](O)C1=O:

conformer,shape,relative energy (kJ/mol)
1,C1-C2-C4-C5 71°; C6-C7-O8-H24 136°; hydrogen bond O8-H···O10 2.20 Å,0.0
2,C1-C2-C4-C5 171°; C6-C7-O8-H24 134°; hydrogen bond O8-H···O10 2.17 Å,3.8
3,C1-C2-C4-C5 67°; C6-C7-O8-H24 167°,6.4
4,C1-C2-C4-C5 170°; C6-C7-O8-H24 155°,7.4
5,C1-C2-C4-C5 165°; C6-C7-O8-H24 166°,9.7

CC(C)[C@H]1CC[C@@H](c2ccc(Cl)cc2)C1=O:

conformer,shape,relative energy (kJ/mol)
1,C1-C2-C4-C5 -62°; C6-C7-C8-C9 1°,0.0
2,C1-C2-C4-C5 -74°; C6-C7-C8-C9 -179°,3.3
3,C1-C2-C4-C5 71°; C6-C7-C8-C9 -180°,3.8
4,C1-C2-C4-C5 170°; C6-C7-C8-C9 -174°,5.3

CC(C)[C@H]1CC[C@H](c2ccco2)C1=O:

conformer,shape,relative energy (kJ/mol)
1,C1-C2-C4-C5 67°; C6-C7-C8-C9 127°,0.0
2,C1-C2-C4-C5 -59°; C6-C7-C8-C9 -126°,0.3
3,C1-C2-C4-C5 -61°; C6-C7-C8-C9 -123°,0.5
4,C1-C2-C4-C5 -71°; C6-C7-C8-C9 129°,3.6
5,C1-C2-C4-C5 -73°; C6-C7-C8-C9 -127°,3.9

C[C@H]1CC[C@H](B(O)O)C1=O:

conformer,shape,relative energy (kJ/mol)
1,C4-C5-B6-O7 -152°; C5-B6-O7-H20 5°; C5-B6-O8-H21 179°; hydrogen bond O7-H···O10 1.97 Å,0.0
2,C4-C5-B6-O7 -152°; C5-B6-O7-H20 4°; C5-B6-O8-H21 -1°; hydrogen bond O7-H···O10 1.98 Å,11.7
3,C4-C5-B6-O7 -45°; C5-B6-O7-H20 -177°; C5-B6-O8-H21 177°,31.8

CC(C)[C@H]1CC[C@@H](C)C1=O:

conformer,shape,relative energy (kJ/mol)
1,C1-C2-C4-C5 -60°,0.0
2,C1-C2-C4-C5 -54°,0.1
3,C1-C2-C4-C5 169°,3.2
4,C1-C2-C4-C5 -71°,3.6
5,C1-C2-C4-C5 178°,4.6